# Bond dissociation enthalpy by substituent (calculated, gas phase, 298.15 K, ±0.5 kcal/mol)

substituent	molecule	product	bond dissociation enthalpy (kcal/mol)
methoxymethyl	COCCSSCF	COCCS[S] + [CH2]F	60.0
H	CSSCF	CS[S] + [CH2]F	60.1
ethynyl	C#CCSSCF	C#CCS[S] + [CH2]F	60.3
carbamoyl	NC(=O)CSSCF	NC(=O)CS[S] + [CH2]F	60.4
methoxycarbonyl	COC(=O)CSSCF	COC(=O)CS[S] + [CH2]F	61.5